## Bonds broken and formed (calculated, isolated molecules, 298.15 K, bond dissociation enthalpies in kcal/mol, from a machine-learned potential, ±0.5 kcal/mol)

O=C(CC1CO1)NCCO + BrBr → O=C(Br)CC1CO1 + OCCNBr: ΔH 27.3 kcal/mol
  broken: C-N in O=C(CC1CO1)NCCO 100.2, Br-Br in BrBr 46.0
  formed: C-Br in O=C(Br)CC1CO1 69.3, N-Br in OCCNBr 49.6